Bond lengths and angles (computed, isolated molecules, atoms numbered as in the SMILES, hydrogens last)

NCOc1cc([N+](=O)[O-])ccc1Oc1nnn(B(O)O)n1

bond	length (Å)
N1-C2	1.411
C2-O3	1.449
O3-C4	1.346
C4:C5	1.389
C5:C6	1.391
C6-N7	1.469
N7=O8	1.223
N7-O9	1.221
C6:C10	1.380
C10:C11	1.392
C11:C12	1.379
C12-O13	1.384
O13-C14	1.333
C14:N15	1.354
N15:N16	1.301
N16:N17	1.327
N17-B18	1.488
B18-O19	1.341
B18-O20	1.342
N17:N21	1.342
C12:C4	1.405
N21:C14	1.316
N1-H22	1.009
N1-H23	1.009
C2-H24	1.090
C2-H25	1.090
C5-H26	1.077
C10-H27	1.077
C11-H28	1.080
O19-H29	0.961
O20-H30	0.961

angle	value (degrees)
N1-C2-O3	110.7
C2-O3-C4	117.3
O3-C4-C5	125.3
O3-C4-C12	116.2
C5-C4-C12	118.4
C4-C5-C6	118.5
C5-C6-N7	117.8
C5-C6-C10	123.4
N7-C6-C10	118.8
C6-N7-O8	117.6
C6-N7-O9	117.6
O8-N7-O9	124.8
C6-C10-C11	117.7
C10-C11-C12	119.9

CCOc1coc([C@@H](C)OCn2c(C(C)(C)C)cnc2F)c1

bond	length (Å)
C1-C2	1.515
C2-O3	1.424
O3-C4	1.348
C4:C5	1.361
C5:O6	1.371
O6:C7	1.357
C7-C8	1.491
C8-C9	1.516
C8-O10	1.434
O10-C11	1.397
C11-N12	1.449
N12:C13	1.406
C13-C14	1.506
C14-C15	1.531
C14-C16	1.534
C14-C17	1.530
C13:C18	1.365
C18:N19	1.390
N19:C20	1.283
C20-F21	1.324
C7:C22	1.356
C22:C4	1.430
C20:N12	1.358
C1-H23	1.090
C1-H24	1.088
C1-H25	1.089
C2-H26	1.093
C2-H27	1.087
C5-H28	1.073
C8-H29	1.095
C9-H30	1.088
C9-H31	1.088
C9-H32	1.088
C11-H33	1.085
C11-H34	1.091
C15-H35	1.087
C15-H36	1.089
C15-H37	1.091
C16-H38	1.090
C16-H39	1.091
C16-H40	1.089
C17-H41	1.090
C17-H42	1.090
C17-H43	1.090
C18-H44	1.075
C22-H45	1.076

angle	value (degrees)
C1-C2-O3	111.9
C2-O3-C4	115.1
O3-C4-C5	130.9
O3-C4-C22	122.3
C5-C4-C22	106.8
C4-C5-O6	109.5
C5-O6-C7	107.1
O6-C7-C8	116.4
O6-C7-C22	110.8
C8-C7-C22	132.8
C7-C8-C9	112.0
C7-C8-O10	111.3
C9-C8-O10	106.1
C8-O10-C11	115.9